Molecules relaxed and distorted: calculated positions (Å); atoms in the order of the SMILES, hydrogens last

## CC#C[C@@H](C=O)/C=C\c1ccc(N)cc1

Relaxed:
| atom | x (Å) | y (Å) | z (Å) |
| --- | --- | --- | --- |
| C1 | -1.134 | -4.800 | -2.405 |
| C2 | -0.998 | -3.663 | -1.501 |
| C3 | -0.877 | -2.707 | -0.775 |
| C4 | -0.761 | -1.578 | 0.150 |
| C5 | -1.816 | -1.738 | 1.240 |
| O6 | -2.584 | -0.868 | 1.563 |
| C7 | 0.604 | -1.547 | 0.798 |
| C8 | 1.352 | -0.456 | 1.015 |
| C9 | 1.042 | 0.946 | 0.714 |
| C10 | 2.083 | 1.787 | 0.302 |
| C11 | 1.863 | 3.118 | -0.009 |
| C12 | 0.582 | 3.666 | 0.107 |
| N13 | 0.341 | 4.990 | -0.256 |
| C14 | -0.457 | 2.845 | 0.546 |
| C15 | -0.232 | 1.509 | 0.846 |
| H16 | -1.092 | -5.738 | -1.855 |
| H17 | -0.333 | -4.801 | -3.143 |
| H18 | -2.084 | -4.758 | -2.935 |
| H19 | -0.958 | -0.640 | -0.366 |
| H20 | -1.819 | -2.723 | 1.737 |
| H21 | 1.006 | -2.513 | 1.077 |
| H22 | 2.340 | -0.627 | 1.428 |
| H23 | 3.083 | 1.383 | 0.212 |
| H24 | 2.683 | 3.741 | -0.343 |
| H25 | 1.143 | 5.594 | -0.192 |
| H26 | -0.468 | 5.402 | 0.177 |
| H27 | -1.451 | 3.258 | 0.661 |
| H28 | -1.057 | 0.916 | 1.213 |

9.6 kcal/mol higher:
| atom | x (Å) | y (Å) | z (Å) |
| --- | --- | --- | --- |
| C1 | -1.148 | -4.767 | -2.357 |
| C2 | -1.005 | -3.632 | -1.506 |
| C3 | -0.825 | -2.697 | -0.778 |
| C4 | -0.796 | -1.594 | 0.154 |
| C5 | -1.807 | -1.698 | 1.237 |
| O6 | -2.608 | -0.853 | 1.562 |
| C7 | 0.609 | -1.560 | 0.780 |
| C8 | 1.335 | -0.461 | 1.019 |
| C9 | 1.047 | 0.943 | 0.727 |
| C10 | 2.088 | 1.762 | 0.293 |
| C11 | 1.869 | 3.132 | -0.002 |
| C12 | 0.586 | 3.685 | 0.097 |
| N13 | 0.325 | 4.999 | -0.266 |
| C14 | -0.452 | 2.851 | 0.572 |
| C15 | -0.241 | 1.513 | 0.822 |
| H16 | -1.094 | -5.711 | -1.887 |
| H17 | -0.343 | -4.801 | -3.118 |
| H18 | -2.078 | -4.783 | -2.921 |
| H19 | -0.974 | -0.624 | -0.359 |
| H20 | -1.805 | -2.774 | 1.782 |
| H21 | 0.997 | -2.528 | 1.072 |
| H22 | 2.337 | -0.620 | 1.390 |
| H23 | 3.079 | 1.420 | 0.216 |
| H24 | 2.689 | 3.729 | -0.343 |
| H25 | 1.162 | 5.600 | -0.246 |
| H26 | -0.456 | 5.415 | 0.183 |
| H27 | -1.477 | 3.250 | 0.655 |
| H28 | -1.049 | 0.909 | 1.205 |

## O=C(O)CCOCOCC(=O)O

Relaxed:
| atom | x (Å) | y (Å) | z (Å) |
| --- | --- | --- | --- |
| O1 | -3.281 | -0.321 | 1.343 |
| C2 | -2.416 | 0.453 | 1.655 |
| O3 | -2.675 | 1.734 | 1.987 |
| C4 | -0.951 | 0.128 | 1.768 |
| C5 | -0.536 | -0.940 | 0.790 |
| O6 | -0.624 | -0.367 | -0.513 |
| C7 | -0.174 | -1.223 | -1.510 |
| O8 | 1.229 | -1.337 | -1.553 |
| C9 | 1.864 | -0.133 | -1.874 |
| C10 | 2.246 | 0.695 | -0.666 |
| O11 | 2.231 | 0.348 | 0.482 |
| O12 | 2.670 | 1.911 | -1.066 |
| H13 | -3.633 | 1.839 | 1.923 |
| H14 | -0.357 | 1.027 | 1.624 |
| H15 | -0.778 | -0.220 | 2.788 |
| H16 | 0.488 | -1.250 | 0.990 |
| H17 | -1.210 | -1.798 | 0.850 |
| H18 | -0.542 | -0.808 | -2.450 |
| H19 | -0.539 | -2.240 | -1.362 |
| H20 | 2.789 | -0.369 | -2.401 |
| H21 | 1.252 | 0.489 | -2.534 |
| H22 | 2.949 | 2.382 | -0.271 |

175.8 kcal/mol higher:
| atom | x (Å) | y (Å) | z (Å) |
| --- | --- | --- | --- |
| O1 | -3.300 | -0.377 | 1.398 |
| C2 | -2.386 | 0.362 | 1.596 |
| O3 | -2.676 | 1.716 | 2.110 |
| C4 | -1.076 | 0.187 | 1.870 |
| C5 | -0.609 | -0.834 | 0.744 |
| O6 | -0.626 | -0.402 | -0.335 |
| C7 | -0.255 | -1.171 | -1.455 |
| O8 | 1.029 | -1.432 | -1.466 |
| C9 | 1.973 | -0.144 | -1.827 |
| C10 | 2.241 | 0.782 | -0.650 |
| O11 | 2.241 | 0.278 | 0.509 |
| O12 | 2.553 | 1.895 | -0.860 |
| H13 | -3.648 | 1.860 | 1.809 |
| H14 | -0.428 | 1.022 | 1.625 |
| H15 | -0.695 | -0.212 | 2.801 |
| H16 | 0.550 | -1.246 | 1.096 |
| H17 | -1.318 | -1.800 | 0.761 |
| H18 | -0.467 | -0.809 | -2.589 |
| H19 | -0.641 | -2.305 | -1.303 |
| H20 | 2.637 | -0.284 | -2.447 |
| H21 | 1.262 | 0.559 | -2.613 |
| H22 | 2.985 | 2.287 | -0.199 |

## COC/C=C\c1cccc(C2CCC2)c1

Relaxed:
| atom | x (Å) | y (Å) | z (Å) |
| --- | --- | --- | --- |
| C1 | 1.922 | 0.595 | 2.793 |
| O2 | 0.897 | 1.401 | 2.259 |
| C3 | -0.382 | 0.923 | 2.652 |
| C4 | -1.440 | 1.878 | 2.203 |
| C5 | -2.172 | 1.756 | 1.088 |
| C6 | -2.032 | 0.719 | 0.053 |
| C7 | -3.177 | 0.191 | -0.555 |
| C8 | -3.063 | -0.794 | -1.524 |
| C9 | -1.806 | -1.253 | -1.909 |
| C10 | -0.649 | -0.722 | -1.340 |
| C11 | 0.704 | -1.174 | -1.796 |
| C12 | 1.658 | -0.151 | -2.469 |
| C13 | 2.839 | -0.878 | -1.794 |
| C14 | 1.833 | -1.444 | -0.770 |
| C15 | -0.778 | 0.267 | -0.364 |
| H16 | 1.815 | -0.447 | 2.472 |
| H17 | 2.867 | 0.986 | 2.429 |
| H18 | 1.915 | 0.622 | 3.887 |
| H19 | -0.409 | 0.832 | 3.744 |
| H20 | -0.551 | -0.072 | 2.226 |
| H21 | -1.643 | 2.715 | 2.858 |
| H22 | -2.963 | 2.480 | 0.921 |
| H23 | -4.153 | 0.550 | -0.254 |
| H24 | -3.951 | -1.205 | -1.983 |
| H25 | -1.722 | -2.019 | -2.669 |
| H26 | 0.596 | -2.043 | -2.447 |
| H27 | 1.637 | -0.084 | -3.556 |
| H28 | 1.509 | 0.840 | -2.043 |
| H29 | 3.661 | -0.273 | -1.420 |
| H30 | 3.236 | -1.665 | -2.433 |
| H31 | 1.960 | -2.466 | -0.419 |
| H32 | 1.738 | -0.778 | 0.087 |
| H33 | 0.105 | 0.719 | 0.071 |

77.3 kcal/mol higher:
| atom | x (Å) | y (Å) | z (Å) |
| --- | --- | --- | --- |
| C1 | 1.881 | 0.598 | 2.793 |
| O2 | 0.907 | 1.347 | 2.305 |
| C3 | -0.381 | 0.915 | 2.728 |
| C4 | -1.462 | 1.896 | 2.291 |
| C5 | -2.224 | 1.805 | 1.077 |
| C6 | -2.093 | 0.724 | 0.060 |
| C7 | -3.265 | 0.221 | -0.574 |
| C8 | -3.095 | -0.799 | -1.573 |
| C9 | -1.803 | -1.292 | -1.933 |
| C10 | -0.690 | -0.715 | -1.342 |
| C11 | 0.686 | -1.208 | -1.790 |
| C12 | 1.687 | -0.101 | -2.493 |
| C13 | 2.758 | -0.858 | -1.824 |
| C14 | 1.878 | -1.436 | -0.844 |
| C15 | -0.803 | 0.289 | -0.425 |
| H16 | 1.886 | -0.427 | 2.565 |
| H17 | 2.877 | 0.913 | 2.416 |
| H18 | 1.933 | 0.670 | 3.819 |
| H19 | -0.419 | 0.832 | 3.743 |
| H20 | -0.620 | -0.042 | 2.185 |
| H21 | -1.690 | 2.735 | 2.812 |
| H22 | -2.952 | 2.423 | 0.942 |
| H23 | -4.058 | 0.480 | -0.274 |
| H24 | -3.975 | -1.194 | -1.983 |
| H25 | -1.660 | -2.005 | -2.653 |
| H26 | 0.619 | -2.058 | -2.386 |
| H27 | 1.641 | -0.098 | -3.571 |
| H28 | 1.490 | 0.911 | -2.077 |
| H29 | 3.695 | -0.227 | -1.425 |
| H30 | 3.276 | -1.679 | -2.435 |
| H31 | 1.884 | -2.397 | -0.440 |
| H32 | 1.718 | -0.835 | 0.079 |
| H33 | 0.118 | 0.630 | 0.084 |

## Cc1ccc(/C=C(/O)C[SiH3])cc1

Relaxed:
| atom | x (Å) | y (Å) | z (Å) |
| --- | --- | --- | --- |
| C1 | 2.821 | 2.880 | 1.388 |
| C2 | 1.788 | 1.804 | 1.207 |
| C3 | 1.587 | 0.825 | 2.179 |
| C4 | 0.614 | -0.153 | 2.021 |
| C5 | -0.192 | -0.195 | 0.879 |
| C6 | -1.203 | -1.253 | 0.752 |
| C7 | -1.495 | -1.959 | -0.350 |
| O8 | -2.460 | -2.934 | -0.352 |
| C9 | -0.861 | -1.863 | -1.693 |
| Si10 | -1.988 | -1.118 | -3.004 |
| C11 | -0.006 | 0.802 | -0.084 |
| C12 | 0.972 | 1.776 | 0.077 |
| H13 | 3.607 | 2.557 | 2.068 |
| H14 | 2.373 | 3.784 | 1.803 |
| H15 | 3.281 | 3.147 | 0.439 |
| H16 | 2.204 | 0.824 | 3.068 |
| H17 | 0.484 | -0.907 | 2.786 |
| H18 | -1.728 | -1.522 | 1.665 |
| H19 | -2.864 | -2.969 | 0.519 |
| H20 | 0.060 | -1.285 | -1.637 |
| H21 | -0.606 | -2.874 | -2.019 |
| H22 | -1.256 | -1.055 | -4.285 |
| H23 | -2.379 | 0.252 | -2.611 |
| H24 | -3.201 | -1.934 | -3.180 |
| H25 | -0.649 | 0.834 | -0.952 |
| H26 | 1.095 | 2.536 | -0.686 |

264.0 kcal/mol higher:
| atom | x (Å) | y (Å) | z (Å) |
| --- | --- | --- | --- |
| C1 | 2.982 | 2.984 | 1.441 |
| C2 | 1.708 | 1.780 | 1.104 |
| C3 | 1.534 | 0.860 | 2.340 |
| C4 | 0.535 | -0.180 | 1.941 |
| C5 | -0.160 | -0.373 | 0.835 |
| C6 | -1.218 | -1.180 | 0.718 |
| C7 | -1.469 | -1.970 | -0.339 |
| O8 | -2.430 | -2.986 | -0.362 |
| C9 | -0.980 | -1.874 | -1.688 |
| Si10 | -2.052 | -1.282 | -3.144 |
| C11 | 0.116 | 0.793 | 0.039 |
| C12 | 1.085 | 1.624 | 0.114 |
| H13 | 3.430 | 2.578 | 1.894 |
| H14 | 2.348 | 3.843 | 1.889 |
| H15 | 3.169 | 3.055 | 0.344 |
| H16 | 2.021 | 0.777 | 3.154 |
| H17 | 0.477 | -0.981 | 2.788 |
| H18 | -1.734 | -1.474 | 1.588 |
| H19 | -2.924 | -3.067 | 0.536 |
| H20 | 0.051 | -1.434 | -1.836 |
| H21 | -0.617 | -2.923 | -1.929 |
| H22 | -1.180 | -1.282 | -4.278 |
| H23 | -2.448 | 0.213 | -2.504 |
| H24 | -3.187 | -1.755 | -3.057 |
| H25 | -0.461 | 0.893 | -0.974 |
| H26 | 1.015 | 2.410 | -0.567 |